Calculated effects of one substituent (gas phase, 298.15 K, ±0.02 eV)

Bond dissociation enthalpy

substituent	molecule	product	bond dissociation enthalpy (eV)
vinyl	C=CC(O)C(=O)OCC#N	C=CC(O)C([O])=O + [CH2]C#N	3.408
acetoxy	CC(=O)OC(O)C(=O)OCC#N	CC(=O)OC(O)C([O])=O + [CH2]C#N	3.374
methyl	CC(O)C(=O)OCC#N	CC(O)C([O])=O + [CH2]C#N	3.384
nitro	N#CCOC(=O)C(O)[N+](=O)[O-]	[CH2]C#N + [O]C(=O)C(O)[N+](=O)[O-]	3.442
acetyl	CC(=O)C(O)C(=O)OCC#N	CC(=O)C(O)C([O])=O + [CH2]C#N	3.360
formyl	N#CCOC(=O)C(O)C=O	[CH2]C#N + [O]C(=O)C(O)C=O	3.357
methoxycarbonyl	COC(=O)C(O)C(=O)OCC#N	COC(=O)C(O)C([O])=O + [CH2]C#N	3.366
isopropyl	CC(C)C(O)C(=O)OCC#N	CC(C)C(O)C([O])=O + [CH2]C#N	3.404
trifluoromethyl	N#CCOC(=O)C(O)C(F)(F)F	[CH2]C#N + [O]C(=O)C(O)C(F)(F)F	3.431
cyano	N#CCOC(=O)C(O)C#N	[CH2]C#N + N#CC(O)C([O])=O	3.468
acetamido	CC(=O)NC(O)C(=O)OCC#N	CC(=O)NC(O)C([O])=O + [CH2]C#N	3.372
methylsulfonyl	CS(=O)(=O)C(O)C(=O)OCC#N	CS(=O)(=O)C(O)C([O])=O + [CH2]C#N	3.472
carboxy	N#CCOC(=O)C(O)C(=O)O	[CH2]C#N + [O]C(=O)C(O)C(=O)O	3.375
H	N#CCOC(=O)CO	[CH2]C#N + [O]C(=O)CO	3.411
benzyl	N#CCOC(=O)C(O)Cc1ccccc1	[CH2]C#N + [O]C(=O)C(O)Cc1ccccc1	3.403
hydroxymethyl	N#CCOC(=O)C(O)CO	[CH2]C#N + [O]C(=O)C(O)CO	3.436
aminomethyl	N#CCOC(=O)C(O)CN	[CH2]C#N + NCC(O)C([O])=O	3.336
methylthio	CSC(O)C(=O)OCC#N	CSC(O)C([O])=O + [CH2]C#N	3.169
ethyl	CCC(O)C(=O)OCC#N	CCC(O)C([O])=O + [CH2]C#N	3.385
carbamoyl	N#CCOC(=O)C(O)C(N)=O	[CH2]C#N + NC(=O)C(O)C([O])=O	3.378

Deprotonation enthalpy

substituent	molecule	product	deprotonation enthalpy (eV)
trifluoromethyl	CCC(CC=O)C(F)(F)F	CCC([CH-]C=O)C(F)(F)F	15.263
carbamoyl	CCC(CC=O)C(N)=O	CCC([CH-]C=O)C(N)=O	15.044
H	CCCCC=O	CCC[CH-]C=O	15.774
2-furyl	CCC(CC=O)c1ccco1	CCC([CH-]C=O)c1ccco1	15.582
isopropyl	CCC(CC=O)C(C)C	CCC([CH-]C=O)C(C)C	15.622
silyl	CCC([SiH3])CC=O	CCC([SiH3])[CH-]C=O	15.444

Proton affinity

substituent	molecule	product	proton affinity (eV)
formyl	Nc1cc(C=O)[nH]n1	Nc1cc(C=O)[nH][nH+]1	9.250
4-cyanophenyl	N#Cc1ccc(-c2cc(N)n[nH]2)cc1	N#Cc1ccc(-c2cc(N)[nH+][nH]2)cc1	9.526
hydroxymethyl	Nc1cc(CO)[nH]n1	Nc1cc(CO)[nH][nH+]1	9.811
4-methoxyphenyl	COc1ccc(-c2cc(N)n[nH]2)cc1	COc1ccc(-c2cc(N)[nH+][nH]2)cc1	9.955
4-fluorophenyl	Nc1cc(-c2ccc(F)cc2)[nH]n1	Nc1cc(-c2ccc(F)cc2)[nH][nH+]1	9.745
benzyl	Nc1cc(Cc2ccccc2)[nH]n1	Nc1cc(Cc2ccccc2)[nH][nH+]1	9.914
bromo	Nc1cc(Br)[nH]n1	Nc1cc(Br)[nH][nH+]1	9.423
methylsulfonyl	CS(=O)(=O)c1cc(N)n[nH]1	CS(=O)(=O)c1cc(N)[nH+][nH]1	9.202
fluoro	Nc1cc(F)[nH]n1	Nc1cc(F)[nH][nH+]1	9.395
H	Nc1cc[nH]n1	Nc1cc[nH][nH+]1	9.559
aminomethyl	NCc1cc(N)n[nH]1	NCc1cc(N)[nH+][nH]1	9.925
cyano	N#Cc1cc(N)n[nH]1	N#Cc1cc(N)[nH+][nH]1	8.969
phenyl	Nc1cc(-c2ccccc2)[nH]n1	Nc1cc(-c2ccccc2)[nH][nH+]1	9.820
methylthio	CSc1cc(N)n[nH]1	CSc1cc(N)[nH+][nH]1	9.739
dimethylamino	CN(C)c1cc(N)n[nH]1	CN(C)c1cc(N)[nH+][nH]1	10.252
chloro	Nc1cc(Cl)[nH]n1	Nc1cc(Cl)[nH][nH+]1	9.403
vinyl	C=Cc1cc(N)n[nH]1	C=Cc1cc(N)[nH+][nH]1	9.702
tert-butyl	CC(C)(C)c1cc(N)n[nH]1	CC(C)(C)c1cc(N)[nH+][nH]1	9.874
hydroxy	Nc1cc(O)[nH]n1	Nc1cc(O)[nH][nH+]1	9.749